Reaction enthalpies from bond strengths (computed, gas phase, 298.15 K, bond dissociation enthalpies in kJ/mol, ±1.9 kJ/mol)

C#CCCC(C)Cl + BrBr → C#CCCBr + CC(Cl)Br: ΔH -3.6 kJ/mol
  broken: C-C in C#CCCC(C)Cl 374.8, Br-Br in BrBr 192.5
  formed: C-Br in C#CCCBr 298.4, C-Br in CC(Cl)Br 272.5

C#CCCSCF + [H][H] → C#CCC + FCS: ΔH -43.5 kJ/mol
  broken: C-S in C#CCCSCF 313.0, H-H in [H][H] 435.4
  formed: C-H in C#CCC 428.2, S-H in FCS 363.7

NC(O)C[N+](=O)[O-] + F → O=[N+]([O-])CC(O)F + N: ΔH 8.1 kJ/mol
  broken: C-N in NC(O)C[N+](=O)[O-] 365.0, F-H in F 570.3
  formed: C-F in O=[N+]([O-])CC(O)F 478.6, N-H in N 448.6